# Bond strengths of COC=CN=[N+]=[N-] (calculated, isolated molecules, 298.15 K, ±0.4 kcal/mol)

| bond | radicals formed | bond dissociation enthalpy (kcal/mol) |
| --- | --- | --- |
| C-O | methyl radical, [CH3] + [N-]=[N+]=NC=C[O] | 51.0 |
| C-N | [CH]=COC + [N]=[N+]=[N-] | 83.8 |
| C-H | [CH2]OC=CN=[N+]=[N-] + hydrogen atom, [H] | 98.3 |
| C-O | methoxy radical, C[O] + [CH]=CN=[N+]=[N-] | 99.1 |
| C-H | COC=[C]N=[N+]=[N-] + hydrogen atom, [H] | 107.2 |
| C-H | CO[C]=CN=[N+]=[N-] + hydrogen atom, [H] | 109.1 |